## Calculated electron affinities of radicals (isolated molecules, 298.15 K, ±2 kJ/mol)

radical: anion | electron affinity (kJ/mol)
CS(=O)(=O)[CH]NC(=O)NCC1CC1: CS(=O)(=O)[CH-]NC(=O)NCC1CC1 | 214.7
[CH2]S(=O)(=O)CNC(=O)NCC1CC1: [CH2-]S(=O)(=O)CNC(=O)NCC1CC1 | 235.7
[CH2]S(=O)(=O)c1nc(C(C)(C)C)cs1: [CH2-]S(=O)(=O)c1nc(C(C)(C)C)cs1 | 256.7
CS(=O)(=O)CNC(=O)[N]CC1CC1: CS(=O)(=O)CNC(=O)[N-]CC1CC1 | 309.4
CS(=O)(=O)C[N]C(=O)NCC1CC1: CS(=O)(=O)C[N-]C(=O)NCC1CC1 | 320.7